Calculated bond dissociation enthalpies (isolated molecules, 298.15 K, some bonds left out, ±0.02 eV)

[N-]=[N+]=NC(=O)CCN

{"bond": "N-H", "radicals_formed": "[N-]=[N+]=NC(=O)CC[NH] + hydrogen atom, [H]", "bond_dissociation_enthalpy_ev": 4.382}
{"bond": "C-H", "radicals_formed": "[N-]=[N+]=NC(=O)[CH]CN + hydrogen atom, [H]", "bond_dissociation_enthalpy_ev": 4.106}
{"bond": "C-H", "radicals_formed": "[N-]=[N+]=NC(=O)C[CH]N + hydrogen atom, [H]", "bond_dissociation_enthalpy_ev": 3.993}
{"bond": "C-C", "radicals_formed": "[N-]=[N+]=N[C]=O + [CH2]CN", "bond_dissociation_enthalpy_ev": 3.981}
{"bond": "C-N", "radicals_formed": "[CH2]CC(=O)N=[N+]=[N-] + amino radical, [NH2]", "bond_dissociation_enthalpy_ev": 3.767}
{"bond": "C-C", "radicals_formed": "[CH2]C(=O)N=[N+]=[N-] + [CH2]N", "bond_dissociation_enthalpy_ev": 3.438}
{"bond": "C-N", "radicals_formed": "[N]=[N+]=[N-] + NCC[C]=O", "bond_dissociation_enthalpy_ev": 3.421}

CC(=O)OC1CC(S)OC1=O

{"bond": "C-O", "radicals_formed": "acetyl radical, C[C]=O + [O]C1CC(S)OC1=O", "bond_dissociation_enthalpy_ev": 4.341}
{"bond": "C-H", "radicals_formed": "[CH2]C(=O)OC1CC(S)OC1=O + hydrogen atom, [H]", "bond_dissociation_enthalpy_ev": 4.276}
{"bond": "C-H", "radicals_formed": "CC(=O)OC1[CH]C(S)OC1=O + hydrogen atom, [H]", "bond_dissociation_enthalpy_ev": 4.236}
{"bond": "C-C", "radicals_formed": "methyl radical, [CH3] + O=[C]OC1CC(S)OC1=O", "bond_dissociation_enthalpy_ev": 4.156}
{"bond": "C-H", "radicals_formed": "CC(=O)OC1C[C](S)OC1=O + hydrogen atom, [H]", "bond_dissociation_enthalpy_ev": 4.092}
{"bond": "C-H", "radicals_formed": "CC(=O)O[C]1CC(S)OC1=O + hydrogen atom, [H]", "bond_dissociation_enthalpy_ev": 4.020}
{"bond": "S-H", "radicals_formed": "CC(=O)OC1CC([S])OC1=O + hydrogen atom, [H]", "bond_dissociation_enthalpy_ev": 3.829}
{"bond": "C-O", "radicals_formed": "CC([O])=O + O=C1[CH]CC(S)O1", "bond_dissociation_enthalpy_ev": 3.504}
{"bond": "C-S", "radicals_formed": "CC(=O)OC1C[CH]OC1=O + sulfanyl radical, [SH]", "bond_dissociation_enthalpy_ev": 3.161}

CC(C)C1C=C1

{"bond": "C-H", "radicals_formed": "CC(C)C1[C]=C1 + hydrogen atom, [H]", "bond_dissociation_enthalpy_ev": 4.667}
{"bond": "C-H", "radicals_formed": "[CH2]C(C)C1C=C1 + hydrogen atom, [H]", "bond_dissociation_enthalpy_ev": 4.419}
{"bond": "C-H", "radicals_formed": "CC(C)[C]1C=C1 + hydrogen atom, [H]", "bond_dissociation_enthalpy_ev": 4.300}
{"bond": "C-H", "radicals_formed": "C[C](C)C1C=C1 + hydrogen atom, [H]", "bond_dissociation_enthalpy_ev": 4.072}
{"bond": "C-C", "radicals_formed": "isopropyl radical, C[CH]C + [CH]1C=C1", "bond_dissociation_enthalpy_ev": 3.844}
{"bond": "C-C", "radicals_formed": "methyl radical, [CH3] + C[CH]C1C=C1", "bond_dissociation_enthalpy_ev": 3.680}

CNC(O)C(C)C1CC1

{"bond": "C-H", "radicals_formed": "CNC(O)C(C)C1[CH]C1 + hydrogen atom, [H]", "bond_dissociation_enthalpy_ev": 4.723}
{"bond": "O-H", "radicals_formed": "CNC([O])C(C)C1CC1 + hydrogen atom, [H]", "bond_dissociation_enthalpy_ev": 4.601}
{"bond": "C-H", "radicals_formed": "CNC(O)C(C)[C]1CC1 + hydrogen atom, [H]", "bond_dissociation_enthalpy_ev": 4.593}
{"bond": "C-H", "radicals_formed": "[CH2]C(C1CC1)C(O)NC + hydrogen atom, [H]", "bond_dissociation_enthalpy_ev": 4.403}
{"bond": "C-C", "radicals_formed": "C[CH]C(O)NC + [CH]1CC1", "bond_dissociation_enthalpy_ev": 4.255}
{"bond": "N-H", "radicals_formed": "C[N]C(O)C(C)C1CC1 + hydrogen atom, [H]", "bond_dissociation_enthalpy_ev": 4.198}
{"bond": "C-H", "radicals_formed": "CNC(O)[C](C)C1CC1 + hydrogen atom, [H]", "bond_dissociation_enthalpy_ev": 4.195}
{"bond": "C-H", "radicals_formed": "CN[C](O)C(C)C1CC1 + hydrogen atom, [H]", "bond_dissociation_enthalpy_ev": 4.091}
{"bond": "C-O", "radicals_formed": "CN[CH]C(C)C1CC1 + hydroxyl radical, [OH]", "bond_dissociation_enthalpy_ev": 4.068}
{"bond": "C-H", "radicals_formed": "[CH2]NC(O)C(C)C1CC1 + hydrogen atom, [H]", "bond_dissociation_enthalpy_ev": 4.026}
{"bond": "C-C", "radicals_formed": "CNC(O)[CH]C1CC1 + methyl radical, [CH3]", "bond_dissociation_enthalpy_ev": 3.840}
{"bond": "C-N", "radicals_formed": "C[NH] + CC([CH]O)C1CC1", "bond_dissociation_enthalpy_ev": 3.726}
{"bond": "C-C", "radicals_formed": "CN[CH]O + C[CH]C1CC1", "bond_dissociation_enthalpy_ev": 3.634}
{"bond": "C-N", "radicals_formed": "methyl radical, [CH3] + CC(C([NH])O)C1CC1", "bond_dissociation_enthalpy_ev": 3.594}

CC(=O)Nc1cccc(NC(=O)CC(N)=O)c1

{"bond": "N-H", "radicals_formed": "CC(=O)Nc1cccc(NC(=O)CC([NH])=O)c1 + hydrogen atom, [H]", "bond_dissociation_enthalpy_ev": 4.969}
{"bond": "C-H", "radicals_formed": "CC(=O)Nc1cc[c]c(NC(=O)CC(N)=O)c1 + hydrogen atom, [H]", "bond_dissociation_enthalpy_ev": 4.956}
{"bond": "C-H", "radicals_formed": "CC(=O)Nc1[c]ccc(NC(=O)CC(N)=O)c1 + hydrogen atom, [H]", "bond_dissociation_enthalpy_ev": 4.945}
{"bond": "C-N", "radicals_formed": "CC(=O)Nc1c[c]ccc1 + [NH]C(=O)CC(N)=O", "bond_dissociation_enthalpy_ev": 4.931}
{"bond": "C-H", "radicals_formed": "CC(=O)Nc1[c]c(NC(=O)CC(N)=O)ccc1 + hydrogen atom, [H]", "bond_dissociation_enthalpy_ev": 4.914}
{"bond": "C-H", "radicals_formed": "CC(=O)Nc1c[c]cc(NC(=O)CC(N)=O)c1 + hydrogen atom, [H]", "bond_dissociation_enthalpy_ev": 4.889}
{"bond": "C-N", "radicals_formed": "CC([NH])=O + NC(=O)CC(=O)Nc1c[c]ccc1", "bond_dissociation_enthalpy_ev": 4.787}
{"bond": "N-H", "radicals_formed": "CC(=O)Nc1cccc([N]C(=O)CC(N)=O)c1 + hydrogen atom, [H]", "bond_dissociation_enthalpy_ev": 4.289}
{"bond": "C-H", "radicals_formed": "[CH2]C(=O)Nc1cccc(NC(=O)CC(N)=O)c1 + hydrogen atom, [H]", "bond_dissociation_enthalpy_ev": 4.278}
{"bond": "N-H", "radicals_formed": "CC(=O)[N]c1cccc(NC(=O)CC(N)=O)c1 + hydrogen atom, [H]", "bond_dissociation_enthalpy_ev": 4.212}
{"bond": "C-H", "radicals_formed": "CC(=O)Nc1cccc(NC(=O)[CH]C(N)=O)c1 + hydrogen atom, [H]", "bond_dissociation_enthalpy_ev": 4.001}
{"bond": "C-C", "radicals_formed": "methyl radical, [CH3] + NC(=O)CC(=O)Nc1cccc(N[C]=O)c1", "bond_dissociation_enthalpy_ev": 3.803}
{"bond": "C-N", "radicals_formed": "CC(=O)Nc1cccc([NH])c1 + NC(=O)C[C]=O", "bond_dissociation_enthalpy_ev": 3.796}
{"bond": "C-C", "radicals_formed": "CC(=O)Nc1cccc(N[C]=O)c1 + [CH2]C(N)=O", "bond_dissociation_enthalpy_ev": 3.759}
{"bond": "C-C", "radicals_formed": "[CH2]C(=O)Nc1cccc(NC(C)=O)c1 + N[C]=O", "bond_dissociation_enthalpy_ev": 3.722}
{"bond": "C-N", "radicals_formed": "acetyl radical, C[C]=O + [NH]c1cccc(NC(=O)CC(N)=O)c1", "bond_dissociation_enthalpy_ev": 3.623}

COCCN(C)[N+](=O)[O-]

{"bond": "C-H", "radicals_formed": "COC[CH]N(C)[N+](=O)[O-] + hydrogen atom, [H]", "bond_dissociation_enthalpy_ev": 4.218}
{"bond": "C-H", "radicals_formed": "[CH2]OCCN(C)[N+](=O)[O-] + hydrogen atom, [H]", "bond_dissociation_enthalpy_ev": 4.206}
{"bond": "C-H", "radicals_formed": "CO[CH]CN(C)[N+](=O)[O-] + hydrogen atom, [H]", "bond_dissociation_enthalpy_ev": 4.110}
{"bond": "C-H", "radicals_formed": "[CH2]N(CCOC)[N+](=O)[O-] + hydrogen atom, [H]", "bond_dissociation_enthalpy_ev": 4.058}
{"bond": "C-O", "radicals_formed": "methoxy radical, C[O] + [CH2]CN(C)[N+](=O)[O-]", "bond_dissociation_enthalpy_ev": 3.793}
{"bond": "C-N", "radicals_formed": "[CH2]COC + C[N][N+](=O)[O-]", "bond_dissociation_enthalpy_ev": 3.762}
{"bond": "C-N", "radicals_formed": "COCC[N][N+](=O)[O-] + methyl radical, [CH3]", "bond_dissociation_enthalpy_ev": 3.723}
{"bond": "C-O", "radicals_formed": "methyl radical, [CH3] + CN(CC[O])[N+](=O)[O-]", "bond_dissociation_enthalpy_ev": 3.668}
{"bond": "C-C", "radicals_formed": "[CH2]OC + [CH2]N(C)[N+](=O)[O-]", "bond_dissociation_enthalpy_ev": 3.484}
{"bond": "N-N", "radicals_formed": "C[N]CCOC + O=[N+][O-]", "bond_dissociation_enthalpy_ev": 2.130}

CS(=O)(=O)C1CCN(C2CC2)CC1

{"bond": "C-H", "radicals_formed": "CS(=O)(=O)C1CCN(C2[CH]C2)CC1 + hydrogen atom, [H]", "bond_dissociation_enthalpy_ev": 4.752}
{"bond": "C-H", "radicals_formed": "[CH2]S(=O)(=O)C1CCN(C2CC2)CC1 + hydrogen atom, [H]", "bond_dissociation_enthalpy_ev": 4.521}
{"bond": "C-H", "radicals_formed": "CS(=O)(=O)C1[CH]CN(C2CC2)CC1 + hydrogen atom, [H]", "bond_dissociation_enthalpy_ev": 4.362}
{"bond": "C-H", "radicals_formed": "CS(=O)(=O)C1CCN([C]2CC2)CC1 + hydrogen atom, [H]", "bond_dissociation_enthalpy_ev": 4.330}
{"bond": "C-H", "radicals_formed": "CS(=O)(=O)[C]1CCN(C2CC2)CC1 + hydrogen atom, [H]", "bond_dissociation_enthalpy_ev": 4.241}
{"bond": "C-N", "radicals_formed": "CS(=O)(=O)C1CC[N]CC1 + [CH]1CC1", "bond_dissociation_enthalpy_ev": 4.029}
{"bond": "C-H", "radicals_formed": "CS(=O)(=O)C1C[CH]N(C2CC2)CC1 + hydrogen atom, [H]", "bond_dissociation_enthalpy_ev": 4.004}
{"bond": "C-S", "radicals_formed": "C[S](=O)=O + [CH]1CCN(C2CC2)CC1", "bond_dissociation_enthalpy_ev": 3.136}
{"bond": "C-S", "radicals_formed": "methyl radical, [CH3] + O=[S](=O)C1CCN(C2CC2)CC1", "bond_dissociation_enthalpy_ev": 3.077}

CS(=O)(=O)CNC(=O)OCF

{"bond": "C-F", "radicals_formed": "[CH2]OC(=O)NCS(C)(=O)=O + fluorine atom, [F]", "bond_dissociation_enthalpy_ev": 5.024}
{"bond": "N-H", "radicals_formed": "CS(=O)(=O)C[N]C(=O)OCF + hydrogen atom, [H]", "bond_dissociation_enthalpy_ev": 4.879}
{"bond": "C-H", "radicals_formed": "[CH2]S(=O)(=O)CNC(=O)OCF + hydrogen atom, [H]", "bond_dissociation_enthalpy_ev": 4.534}
{"bond": "C-N", "radicals_formed": "CS(=O)(=O)C[NH] + O=[C]OCF", "bond_dissociation_enthalpy_ev": 4.491}
{"bond": "C-H", "radicals_formed": "CS(=O)(=O)CNC(=O)O[CH]F + hydrogen atom, [H]", "bond_dissociation_enthalpy_ev": 4.453}
{"bond": "C-N", "radicals_formed": "[CH2]S(C)(=O)=O + [NH]C(=O)OCF", "bond_dissociation_enthalpy_ev": 4.355}
{"bond": "C-O", "radicals_formed": "CS(=O)(=O)CNC([O])=O + [CH2]F", "bond_dissociation_enthalpy_ev": 4.181}
{"bond": "C-O", "radicals_formed": "CS(=O)(=O)CN[C]=O + [O]CF", "bond_dissociation_enthalpy_ev": 4.167}
{"bond": "C-H", "radicals_formed": "CS(=O)(=O)[CH]NC(=O)OCF + hydrogen atom, [H]", "bond_dissociation_enthalpy_ev": 4.090}
{"bond": "C-S", "radicals_formed": "methyl radical, [CH3] + O=C(NC[S](=O)=O)OCF", "bond_dissociation_enthalpy_ev": 3.151}
{"bond": "C-S", "radicals_formed": "C[S](=O)=O + [CH2]NC(=O)OCF", "bond_dissociation_enthalpy_ev": 2.865}